**Geometry and vibrations (computed, isolated molecules, Å, at the energy minimum)**

COC[C@@H]1O[C@@H]1NC(C)=O, C6H11NO3:

Frequencies (harmonic, cm-1): 24, 46, 78, 103, 128, 148, 179, 241, 277, 381, 403, 451, 506, 583, 616, 681, 699, 761, 882, 904, 960, 998, 1006, 1018, 1060, 1127, 1140, 1173, 1187, 1210, 1234, 1278, 1299, 1338, 1377, 1405, 1408, 1461, 1480, 1486, 1498, 1500, 1501, 1526, 1582, 1762, 3015, 3023, 3058, 3080, 3107, 3108, 3139, 3150, 3158, 3204, 3600
Zero-point energy: 109.7 kcal/mol
Entropy at 298.15 K (vibrations below 60 cm^-1 counted as 60): 438.6 J/(mol K)
Rotational constants (GHz): 2.239, 0.832, 0.690

21
C6H11NO3
H -2.50 -1.63 -0.62
O 2.35 0.23 2.27
C -0.58 0.65 -1.96
H -0.81 0.31 -2.97
C 0.15 0.31 3.19
C -1.82 -1.27 -1.38
H -0.38 0.24 0.67
C 1.15 0.26 2.07
H 1.54 0.81 -2.44
H -0.94 -1.92 -1.41
H 0.19 1.29 3.65
O 1.26 -0.90 -1.21
N 0.61 0.30 0.81
H -0.87 0.12 2.86
H 2.45 0.48 -0.12
C 1.43 0.23 -0.33
O -1.47 0.06 -1.04
H -2.32 -1.29 -2.35
H -0.76 1.73 -1.93
C 0.88 0.40 -1.68
H 0.43 -0.42 3.94

COC[C@@H]1O[C@@H]1Oc1ccccc1, C10H12O3:

Frequencies (harmonic, cm-1): 32, 48, 68, 99, 111, 165, 201, 257, 308, 333, 383, 419, 474, 513, 524, 588, 629, 640, 704, 766, 800, 834, 840, 895, 912, 944, 981, 987, 1000, 1018, 1046, 1075, 1098, 1108, 1147, 1167, 1174, 1188, 1195, 1200, 1231, 1262, 1301, 1321, 1330, 1360, 1361, 1414, 1478, 1489, 1493, 1503, 1505, 1518, 1535, 1641, 1653, 3010, 3037, 3076, 3101, 3137, 3146, 3148, 3187, 3194, 3206, 3212, 3216
Zero-point energy: 128.6 kcal/mol
Entropy at 298.15 K (vibrations below 60 cm^-1 counted as 60): 458.3 J/(mol K)
Rotational constants (GHz): 2.331, 0.352, 0.335

25
C10H12O3
C 2.45 1.05 -2.23
H -1.93 -1.15 0.81
O -3.29 -0.44 2.21
H 1.05 1.06 1.55
C -1.97 -0.76 1.83
H -1.13 0.99 2.86
C -3.93 0.40 1.27
C 3.13 -0.04 -2.76
C -1.05 0.43 1.94
C 2.93 -1.30 -2.21
H 1.90 -2.44 -0.69
H 2.59 2.03 -2.66
O -0.89 1.26 0.75
H -1.63 -1.53 2.51
C 2.07 -1.47 -1.13
C 1.40 -0.37 -0.62
H -4.96 0.51 1.60
H 3.81 0.09 -3.59
H 1.02 1.75 -0.78
C 1.57 0.90 -1.16
H -3.92 -0.05 0.27
H -3.45 1.38 1.21
C 0.20 0.48 1.20
H 3.45 -2.16 -2.61
O 0.55 -0.62 0.44

COC[C@@H]1O[C@H]1Oc1ccccc1, C10H12O3:

Frequencies (harmonic, cm-1): 38, 44, 74, 94, 126, 166, 224, 235, 278, 323, 398, 420, 431, 514, 517, 580, 621, 665, 704, 762, 771, 827, 841, 912, 935, 965, 981, 1000, 1012, 1018, 1046, 1091, 1100, 1107, 1157, 1162, 1173, 1185, 1189, 1195, 1230, 1259, 1291, 1319, 1326, 1354, 1360, 1411, 1477, 1489, 1493, 1504, 1510, 1519, 1536, 1641, 1653, 2998, 3011, 3082, 3093, 3129, 3147, 3156, 3186, 3193, 3206, 3212, 3215
Zero-point energy: 128.5 kcal/mol
Entropy at 298.15 K (vibrations below 60 cm^-1 counted as 60): 458.1 J/(mol K)
Rotational constants (GHz): 2.980, 0.316, 0.294

25
C10H12O3
C -4.19 -0.61 0.05
H 1.69 -0.61 1.85
O -0.74 -0.14 1.04
H -0.76 -0.12 -1.66
O 1.26 -0.38 -0.23
O 4.06 0.55 1.15
C -1.82 -0.27 0.21
H 4.32 0.50 -0.91
H 5.43 -0.48 0.08
H 0.17 1.41 0.01
H -5.15 -0.77 0.54
C 0.37 0.45 0.48
C 2.79 1.14 1.07
H 2.70 1.78 0.18
H -5.00 -0.69 -1.94
H -2.80 -0.36 -3.02
C -3.05 -0.46 0.83
C -1.72 -0.23 -1.18
C 1.67 0.14 1.07
H -3.09 -0.49 1.91
H 3.76 -1.02 -0.19
C -2.88 -0.38 -1.94
C -4.11 -0.57 -1.34
H 2.69 1.77 1.96
C 4.40 -0.15 -0.04